## Reaction enthalpies from bond strengths (calculated, isolated molecules, 298.15 K, bond dissociation enthalpies in kJ/mol, ±3 kJ/mol)

CC(=O)Oc1cc2ccc(C(C)(C)C)cc2o1 + Br (hydrogen bromide) -> CBr (bromomethane) + CC(C)(C)c1ccc2cc(OC=O)oc2c1: ΔH 53 kJ/mol
  broken: C-C in CC(=O)Oc1cc2ccc(C(C)(C)C)cc2o1 399, Br-H in Br (hydrogen bromide) 365
  formed: C-Br in CBr (bromomethane) 294, C-H in CC(C)(C)c1ccc2cc(OC=O)oc2c1 417